Conformers of CCOCC(F)(F)F, calculated (isolated molecules, atoms numbered as in the SMILES, hydrogens last, machine-learned potential, ±0.4 kJ/mol):

conformer	shape	relative energy (kJ/mol)
1	C1-C2-O3-C4 180°; C2-O3-C4-C5 180°; O3-C4-C5-F6 180°	0.0
2	C1-C2-O3-C4 165°; C2-O3-C4-C5 83°; O3-C4-C5-F6 -65°	0.7
3	C1-C2-O3-C4 -69°; C2-O3-C4-C5 -168°; O3-C4-C5-F6 -60°	4.7
4	C1-C2-O3-C4 58°; C2-O3-C4-C5 70°; O3-C4-C5-F6 47°	6.9
5	C1-C2-O3-C4 -75°; C2-O3-C4-C5 121°; O3-C4-C5-F6 177°	7.0